**Geometry of C=CCS/C=C/C(N)=O, C6H9NOS, computed (gas phase, Å, at the energy minimum)**

Rotational constants (GHz): 2.438, 0.667, 0.542

18
C=CCS/C=C/C(N)=O C6H9NOS
H 0.2701 -0.3131 -0.3816
C 2.6261 -0.7126 1.2400
H -2.7609 2.0891 -2.5328
H -2.5299 0.9227 -0.5366
C -1.0561 0.9673 -2.1997
H 3.4782 -0.0497 1.2663
H 0.1652 -1.8146 3.0451
H 2.6420 -1.5159 0.5150
C 0.3884 -1.4243 2.0523
C 1.5944 -0.5491 2.0669
H -1.6307 2.0284 -3.8362
C -0.7183 -0.0493 -0.0211
H 0.5158 -2.2663 1.3740
O 0.0293 0.6275 -2.6368
N -1.9435 1.6853 -2.9469
H 1.5868 0.2696 2.7764
S -1.1220 -0.5182 1.5962
C -1.5349 0.6231 -0.8406